# Computed reaction thermochemistry (gas phase, 298.15 K, ±3 kJ/mol)

| reaction | ΔH (kJ/mol) | Gibbs energy of reaction (kJ/mol) |
| --- | --- | --- |
| C#Cc1cccc(C(=O)O)n1 → C#Cc1ccccn1 + O=C=O | -12.8 | -58.6 |